# Bonds broken and formed, calculated (isolated molecules, 298.15 K, bond dissociation enthalpies in kcal/mol, machine-learned potential, ±0.5 kcal/mol)

O=C(CO)OCC(F)F + chloromethane, CCl -> CC(F)F + O=C(CO)OCCl; broken C-C in O=C(CO)OCC(F)F 92.6, C-Cl in chloromethane, CCl 83.6; formed C-C in CC(F)F 97.1, C-Cl in O=C(CO)OCCl 82.3; ΔH 176.2 - 179.4 = -3.2 kcal/mol

O=C(CO)OCCO + hydrogen peroxide, OO -> O=C(CO)OO + ethylene glycol, OCCO; broken O-C in O=C(CO)OCCO 93.3, O-O in hydrogen peroxide, OO 50.1; formed O-O in O=C(CO)OO 46.9, C-O in ethylene glycol, OCCO 95.7; ΔH 143.4 - 142.6 = 0.8 kcal/mol

O=C(CO)OCCl + hydrogen bromide, Br -> O=C(CO)OCBr + hydrogen chloride, Cl; broken C-Cl in O=C(CO)OCCl 82.3, Br-H in hydrogen bromide, Br 87.2; formed C-Br in O=C(CO)OCBr 67.9, Cl-H in hydrogen chloride, Cl 103.0; ΔH 169.5 - 170.9 = -1.4 kcal/mol

O=C(COC(F)(F)F)OCCO + water, O -> OC(F)(F)F + O=C(CO)OCCO; broken C-O in O=C(COC(F)(F)F)OCCO 103.9, O-H in water, O 118.6; formed C-O in OC(F)(F)F 114.6, O-H in O=C(CO)OCCO 109.3; ΔH 222.5 - 223.9 = -1.4 kcal/mol

O=C(COS(=O)(=O)O)OC[N+](=O)[O-] + hydrogen sulfide, S -> O=C(CS)OC[N+](=O)[O-] + O=S(=O)(O)O; broken C-O in O=C(COS(=O)(=O)O)OC[N+](=O)[O-] 84.6, S-H in hydrogen sulfide, S 90.9; formed C-S in O=C(CS)OC[N+](=O)[O-] 68.5, O-H in O=S(=O)(O)O 109.7; ΔH 175.5 - 178.2 = -2.7 kcal/mol